Conformers, computed (gas phase, atoms numbered as in the SMILES, hydrogens last, from a machine-learned potential, ±0.4 kJ/mol)

N#Cc1ccc([C@@H]2C=C[C@H](CN)C=C2)cc1:

conformer	shape	ΔE (kJ/mol)
1	C5-C6-C7-C8 63°; C9-C10-C11-N12 -62°; C10-C11-N12-H25 59°	0.0
2	C5-C6-C7-C8 -118°; C9-C10-C11-N12 174°; C10-C11-N12-H25 76°	3.4
3	C5-C6-C7-C8 -122°; C9-C10-C11-N12 63°; C10-C11-N12-H25 72°	3.6
4	C5-C6-C7-C8 62°; C9-C10-C11-N12 61°; C10-C11-N12-H25 -64°	4.4

N#Cc1ccc([C@@H]2C=C[C@@H](CN)C=C2)cc1:

conformer	shape	ΔE (kJ/mol)
1	C5-C6-C7-C8 62°; C9-C10-C11-N12 62°; C10-C11-N12-H25 -58°	0.0
2	C5-C6-C7-C8 -117°; C9-C10-C11-N12 -172°; C10-C11-N12-H25 73°	4.6
3	C5-C6-C7-C8 -119°; C9-C10-C11-N12 60°; C10-C11-N12-H25 59°	5.3
4	C5-C6-C7-C8 -118°; C9-C10-C11-N12 -174°; C10-C11-N12-H25 -64°	5.5

NC(=O)[C@@H]1C=C[C@@H](C(F)(F)F)C=C1:

conformer	shape	ΔE (kJ/mol)
1	H14-N1-C2-O3 -173°; N1-C2-C4-C5 26°; C6-C7-C8-F9 62°	0.0
2	H14-N1-C2-O3 -174°; N1-C2-C4-C5 -160°; C6-C7-C8-F9 63°	7.1

NC(=O)[C@@H]1C=C[C@H](CCO)C=C1:

conformer	shape	ΔE (kJ/mol)
1	H13-N1-C2-O3 -172°; N1-C2-C4-C5 38°; C6-C7-C8-C9 -70°; C7-C8-C9-O10 66°; C8-C9-O10-H23 53°; hydrogen bond N1-H···O10 1.99 Å	0.0
2	H13-N1-C2-O3 0°; N1-C2-C4-C5 -98°; C6-C7-C8-C9 -60°; C7-C8-C9-O10 -71°; C8-C9-O10-H23 99°; hydrogen bond O10-H···O3 1.92 Å	0.4
3	H13-N1-C2-O3 -3°; N1-C2-C4-C5 26°; C6-C7-C8-C9 175°; C7-C8-C9-O10 -58°; C8-C9-O10-H23 -178°	11.0
4	H13-N1-C2-O3 -4°; N1-C2-C4-C5 29°; C6-C7-C8-C9 -60°; C7-C8-C9-O10 -180°; C8-C9-O10-H23 64°	13.2

NC(=O)[C@@H]1C=C[C@@H](CCO)C=C1:

conformer	shape	ΔE (kJ/mol)
1	H13-N1-C2-O3 -6°; N1-C2-C4-C5 27°; C6-C7-C8-C9 63°; C7-C8-C9-O10 73°; C8-C9-O10-H23 -64°	0.0
2	H13-N1-C2-O3 -8°; N1-C2-C4-C5 30°; C6-C7-C8-C9 -175°; C7-C8-C9-O10 58°; C8-C9-O10-H23 178°	1.6
3	H13-N1-C2-O3 6°; N1-C2-C4-C5 97°; C6-C7-C8-C9 62°; C7-C8-C9-O10 178°; C8-C9-O10-H23 178°	3.4
4	H13-N1-C2-O3 -7°; N1-C2-C4-C5 26°; C6-C7-C8-C9 -80°; C7-C8-C9-O10 65°; C8-C9-O10-H23 177°	5.7
5	H13-N1-C2-O3 -6°; N1-C2-C4-C5 27°; C6-C7-C8-C9 -70°; C7-C8-C9-O10 68°; C8-C9-O10-H23 62°	6.0

NC(=O)[C@@H]1C=C[C@H](CCl)C=C1:

conformer	shape	ΔE (kJ/mol)
1	H12-N1-C2-O3 -170°; N1-C2-C4-C5 46°; C6-C7-C8-Cl9 -63°	0.0
2	H12-N1-C2-O3 -178°; N1-C2-C4-C5 23°; C6-C7-C8-Cl9 63°	5.2
3	H12-N1-C2-O3 5°; N1-C2-C4-C5 -133°; C6-C7-C8-Cl9 173°	10.5
4	H12-N1-C2-O3 2°; N1-C2-C4-C5 -172°; C6-C7-C8-Cl9 -64°	20.4